Effects of one substituent, computed (isolated molecules, 298.15 K, ±0.6 kcal/mol):

Bond dissociation enthalpy

substituent: molecule, product, bond dissociation enthalpy (kcal/mol)
dimethylamino: CN(C)c1cocn1, CN(C)c1[c]ocn1 + [H], 113.8
methyl: Cc1cocn1, Cc1[c]ocn1 + [H], 121.4
vinyl: C=Cc1cocn1, C=Cc1[c]ocn1 + [H], 121.4
H: c1cocn1, [c]1cnco1 + [H], 121.5
hydroxymethyl: OCc1cocn1, OCc1[c]ocn1 + [H], 121.9
methoxy: COc1cocn1, COc1[c]ocn1 + [H], 122.5
cyano: N#Cc1cocn1, N#Cc1[c]ocn1 + [H], 122.9
nitro: O=[N+]([O-])c1cocn1, O=[N+]([O-])c1[c]ocn1 + [H], 124.0

silyl: COC(=O)CC([SiH3])(OC)OC, [CH2]OC([SiH3])(CC(=O)OC)OC + [H], 96.3
hydroxy: COC(=O)CC(O)(OC)OC, [CH2]OC(O)(CC(=O)OC)OC + [H], 96.4
H: COC(=O)CC(OC)OC, [CH2]OC(CC(=O)OC)OC + [H], 97.1
methyl: COC(=O)CC(C)(OC)OC, [CH2]OC(C)(CC(=O)OC)OC + [H], 97.1
2-hydroxyethyl: COC(=O)CC(CCO)(OC)OC, [CH2]OC(CCO)(CC(=O)OC)OC + [H], 97.4
methoxymethyl: COCC(CC(=O)OC)(OC)OC, [CH2]OC(COC)(CC(=O)OC)OC + [H], 97.6
carboxy: COC(=O)CC(OC)(OC)C(=O)O, [CH2]OC(CC(=O)OC)(OC)C(=O)O + [H], 99.3

Hydrolysis of the C(=O)-N bond with O

substituent: molecule, product, reaction enthalpy (kcal/mol)
tert-butyl: COCN(C)C(=O)CC(C)(C)C, CC(C)(C)CC(=O)O + CNCOC, 4.4
dimethylamino: COCN(C)C(=O)CN(C)C, CN(C)CC(=O)O + CNCOC, 4.5
isopropyl: COCN(C)C(=O)CC(C)C, CC(C)CC(=O)O + CNCOC, 4.7
hydroxymethyl: COCN(C)C(=O)CCO, CNCOC + O=C(O)CCO, 5.9
benzyl: COCN(C)C(=O)CCc1ccccc1, CNCOC + O=C(O)CCc1ccccc1, 5.9
hydroxy: COCN(C)C(=O)CO, CNCOC + O=C(O)CO, 6.8
methylthio: COCN(C)C(=O)CSC, CNCOC + CSCC(=O)O, 6.9
methylsulfonyl: COCN(C)C(=O)CS(C)(=O)=O, CNCOC + CS(=O)(=O)CC(=O)O, 8.6